**Bonds broken and formed, calculated (isolated molecules, 298.15 K, bond dissociation enthalpies in kcal/mol, machine-learned potential, ±0.5 kcal/mol)**

C#CC=CC=CC=O + hydrogen peroxide, OO -> formic acid, O=CO + C#CC=CC=CO: ΔH -71.4 kcal/mol
  broken: C-C in C#CC=CC=CC=O 98.5, O-O in hydrogen peroxide, OO 50.1
  formed: C-O in formic acid, O=CO 109.2, C-O in C#CC=CC=CO 110.8

C#CCC=CC=CCOC + water, O -> COCC=CC=CCO + acetylene, C#C: ΔH 16.2 kcal/mol
  broken: C-C in C#CCC=CC=CCOC 104.9, O-H in water, O 118.6
  formed: C-O in COCC=CC=CCO 74.1, C-H in acetylene, C#C 133.2

C#CCC=CC=Cc1ccncc1 + hydrogen chloride, Cl -> chloroacetylene, C#CCl + CC=CC=Cc1ccncc1: ΔH 16.0 kcal/mol
  broken: C-C in C#CCC=CC=Cc1ccncc1 102.5, Cl-H in hydrogen chloride, Cl 103.0
  formed: C-Cl in chloroacetylene, C#CCl 109.6, C-H in CC=CC=Cc1ccncc1 79.9